Computed heats of reaction (gas phase, 298.15 K, ±0.7 kcal/mol)

reaction: type; reaction enthalpy (kcal/mol)
COc1c[nH]c(C(C)C)n1 + chlorine (ClCl) ⇌ COc1nc(C(C)C)[nH]c1Cl + hydrogen chloride (Cl): chlorination of the aromatic ring; -25.5
COc1c[nH]c(C(C)C)n1 + chlorine (ClCl) ⇌ COc1c[nH]c(C(C)CCl)n1 + hydrogen chloride (Cl): chlorination of a saturated carbon; -29.3